**Calculated vibrations (gas phase, harmonic)**

C=CC[C@H]1CC[C@H]1Cl, C7H11Cl

Vibrational wavenumbers, cm⁻¹: 74, 83, 137, 159, 250, 332, 366, 423, 456, 609, 636, 740, 836, 888, 891, 928, 936, 957, 965, 1018, 1020, 1035, 1101, 1108, 1161, 1213, 1239, 1245, 1261, 1271, 1300, 1304, 1315, 1332, 1390, 1460, 1486, 1488, 1508, 1694, 3035, 3065, 3076, 3085, 3087, 3113, 3131, 3137, 3145, 3150, 3234
Zero-point energy: 102.7 kcal/mol
Entropy at 298.15 K (vibrations below 60 cm^-1 counted as 60): 383.2 J/(mol K)
Rotational constants (GHz): 2.895, 1.019, 0.843

C=CC[C@H]1CC[C@@H]1Cl, C7H11Cl

Vibrational wavenumbers, cm⁻¹: 61, 71, 135, 156, 210, 319, 392, 415, 445, 548, 642, 761, 806, 883, 902, 935, 936, 952, 985, 1015, 1036, 1046, 1104, 1148, 1160, 1213, 1232, 1246, 1254, 1260, 1293, 1312, 1318, 1334, 1402, 1459, 1486, 1490, 1508, 1694, 3020, 3054, 3067, 3072, 3080, 3099, 3136, 3139, 3147, 3148, 3235
Zero-point energy: 102.6 kcal/mol
Entropy at 298.15 K (vibrations below 60 cm^-1 counted as 60): 388.6 J/(mol K)
Rotational constants (GHz): 3.383, 0.871, 0.732

C=CC[C@H]1CC[C@H]1O, C7H12O

Vibrational wavenumbers, cm⁻¹: 80, 96, 119, 192, 260, 367, 401, 404, 430, 540, 626, 689, 769, 859, 892, 930, 939, 945, 954, 990, 1020, 1028, 1055, 1097, 1153, 1186, 1213, 1235, 1241, 1263, 1276, 1287, 1315, 1331, 1339, 1385, 1417, 1457, 1474, 1490, 1500, 1688, 3029, 3037, 3049, 3071, 3078, 3083, 3126, 3133, 3142, 3143, 3231, 3808
Zero-point energy: 111.3 kcal/mol
Entropy at 298.15 K (vibrations below 60 cm^-1 counted as 60): 375.9 J/(mol K)
Rotational constants (GHz): 3.869, 1.417, 1.174

C=CC[C@H]1CC[C@H]1OC(C)=O, C9H14O2

Vibrational wavenumbers, cm⁻¹: 55, 73, 78, 101, 107, 131, 196, 218, 261, 324, 380, 403, 425, 550, 603, 619, 644, 691, 783, 859, 885, 923, 930, 936, 955, 968, 977, 1019, 1028, 1035, 1070, 1093, 1132, 1151, 1179, 1216, 1244, 1249, 1262, 1276, 1279, 1308, 1320, 1333, 1391, 1397, 1416, 1458, 1478, 1479, 1488, 1489, 1509, 1693, 1797, 3014, 3064, 3064, 3071, 3082, 3086, 3099, 3126, 3136, 3140, 3145, 3150, 3180, 3231
Zero-point energy: 135.0 kcal/mol
Entropy at 298.15 K (vibrations below 60 cm^-1 counted as 60): 450.1 J/(mol K)
Rotational constants (GHz): 1.457, 0.974, 0.711